Computed electron affinities of radicals (gas phase, 298.15 K, machine-learned potential, ±2 kJ/mol):

radical: anion | electron affinity (kJ/mol)
CC(C)C1CCCC(C([O])=O)O1: CC(C)C1CCCC(C(=O)[O-])O1 | 350.3
COC1CCCC([S])N1: COC1CCCC([S-])N1 | 218.4
Cc1nnnn1C([NH])=O: Cc1nnnn1C([NH-])=O | 386.4
COc1cccc(C(=O)[CH]C(C)C)c1: COc1cccc(C(=O)[CH-]C(C)C)c1 | 197.7
[CH2]C(=O)NC=CBr: [CH2-]C(=O)NC=CBr | 191.5
CC(=O)[N]C=CBr: CC(=O)[N-]C=CBr | 262.8
[CH2]S(=O)CC(O)C(O)CCO: [CH2-]S(=O)CC(O)C(O)CCO | 239.4
CS(=O)[CH]C(O)C(O)CCO: CS(=O)[CH-]C(O)C(O)CCO | 217.1
CS(=O)CC([O])C(O)CCO: CS(=O)CC([O-])C(O)CCO | 305.0
CS(=O)CC(O)C([O])CCO: CS(=O)CC(O)C([O-])CCO | 331.8
C[N]C#Cc1c(C=O)cccc1NC: C[N-]C#Cc1c(C=O)cccc1NC | 213.8
C[N]c1cccc(C=O)c1C#CNC: C[N-]c1cccc(C=O)c1C#CNC | 190.2